Computed conformers (gas phase, atoms numbered as in the SMILES, hydrogens last, ±0.004 eV)

**C=C[C@@H](N/C=C\c1ccncc1)c1ccco1**

| conformer | shape | energy above the lowest (eV) |
| --- | --- | --- |
| 1 | C1-C2-C3-N4 117°; C2-C3-N4-C5 -61°; C3-N4-C5-C6 158°; C5-C6-C7-C8 29°; C2-C3-C13-C14 113° | 0.000 |
| 2 | C1-C2-C3-N4 11°; C2-C3-N4-C5 -164°; C3-N4-C5-C6 -145°; C5-C6-C7-C8 39°; C2-C3-C13-C14 118° | 0.004 |
| 3 | C1-C2-C3-N4 120°; C2-C3-N4-C5 -174°; C3-N4-C5-C6 -153°; C5-C6-C7-C8 150°; C2-C3-C13-C14 119° | 0.022 |
| 4 | C1-C2-C3-N4 8°; C2-C3-N4-C5 62°; C3-N4-C5-C6 -159°; C5-C6-C7-C8 -30°; C2-C3-C13-C14 -144° | 0.034 |

**C=C[C@@H](N/C=C/c1ccncc1)c1ccncc1**

| conformer | shape | energy above the lowest (eV) |
| --- | --- | --- |
| 1 | C1-C2-C3-N4 14°; C2-C3-N4-C5 -170°; C3-N4-C5-C6 8°; C5-C6-C7-C8 173°; C2-C3-C13-C14 76° | 0.000 |
| 2 | C1-C2-C3-N4 119°; C2-C3-N4-C5 -178°; C3-N4-C5-C6 147°; C5-C6-C7-C8 165°; C2-C3-C13-C14 -80° | 0.005 |
| 3 | C1-C2-C3-N4 133°; C2-C3-N4-C5 -77°; C3-N4-C5-C6 12°; C5-C6-C7-C8 165°; C2-C3-C13-C14 103° | 0.010 |
| 4 | C1-C2-C3-N4 123°; C2-C3-N4-C5 -61°; C3-N4-C5-C6 -153°; C5-C6-C7-C8 175°; C2-C3-C13-C14 -85° | 0.017 |
| 5 | C1-C2-C3-N4 -123°; C2-C3-N4-C5 -170°; C3-N4-C5-C6 -157°; C5-C6-C7-C8 -7°; C2-C3-C13-C14 81° | 0.022 |